# Calculated conformers (isolated molecules, atoms numbered as in the SMILES, hydrogens last, machine-learned potential, ±0.1 kcal/mol)

## C[C@@H]1CN[C@@H]2[C@@H](CS[C@@H]2Cl)C1

| conformer | shape | relative energy (kcal/mol) |
| --- | --- | --- |
| 1 | C1 on C2 equatorial; C9 on C5 equatorial; C7 on C6 axial | 0.00 |
| 2 | differs in other angles | 2.34 |
| 3 | differs in other angles | 4.19 |
| 4 | differs in other angles | 5.13 |

## C[C@@H]1CN[C@@H]2[C@@H](CS[C@H]2Cl)C1

| conformer | shape | relative energy (kcal/mol) |
| --- | --- | --- |
| 1 | C1 on C2 equatorial; C9 on C5 equatorial; C7 on C6 axial | 0.00 |
| 2 | C1 on C2 axial; C9 on C5 axial; C7 on C6 equatorial | 4.26 |
| 3 | differs in other angles | 6.72 |
| 4 | differs in other angles | 7.14 |
| 5 | differs in other angles | 7.84 |

## C[C@@H]1CN[C@@H]2[C@H](CS[C@H]2Cl)C1

| conformer | shape | relative energy (kcal/mol) |
| --- | --- | --- |
| 1 | C1 on C2 equatorial; C9 on C5 equatorial; C7 on C6 equatorial | 0.00 |
| 2 | C1 on C2 equatorial; C9 on C5 equatorial; C7 on C6 equatorial | 2.67 |

## C[C@@H]1CN[C@H]2[C@@H](CS[C@@H]2Cl)C1

| conformer | shape | relative energy (kcal/mol) |
| --- | --- | --- |
| 1 | C1 on C2 axial; C9 on C5 equatorial; C7 on C6 equatorial | 0.00 |
| 2 | differs in other angles | 2.63 |
| 3 | differs in other angles | 5.25 |

## C[C@@H]1CN[C@@H]2CC[C@@H](S(=O)(=O)Nc3ccnnc3)C[C@@]2(C)[C@H]1S

| conformer | shape | relative energy (kcal/mol) |
| --- | --- | --- |
| 1 | C7-C8-S9-O10 68°; C8-S9-N12-C13 56°; S9-N12-C13-C14 35°; C20-C22-S23-H47 172°; C1 on C2 axial; C6 on C5 equatorial; C19 on C20 equatorial; C21 on C20 axial; S23 on C22 axial; N4 on C5 equatorial; S9 on C8 equatorial; C21 on C20 axial; C22 on C20 equatorial | 0.00 |
| 2 | C7-C8-S9-O10 51°; C8-S9-N12-C13 -55°; S9-N12-C13-C14 149°; C20-C22-S23-H47 -74°; C1 on C2 axial; C6 on C5 equatorial; C19 on C20 equatorial; C21 on C20 axial; S23 on C22 axial; N4 on C5 equatorial; S9 on C8 equatorial; C21 on C20 axial; C22 on C20 equatorial | 1.15 |
| 3 | C7-C8-S9-O10 -65°; C8-S9-N12-C13 54°; S9-N12-C13-C14 -146°; C20-C22-S23-H47 72°; C1 on C2 axial; C6 on C5 equatorial; C19 on C20 equatorial; C21 on C20 axial; S23 on C22 axial; N4 on C5 equatorial; S9 on C8 equatorial; C21 on C20 axial; C22 on C20 equatorial | 1.20 |
| 4 | C7-C8-S9-O10 -173°; C8-S9-N12-C13 93°; S9-N12-C13-C14 -3°; C20-C22-S23-H47 75°; C1 on C2 axial; C6 on C5 equatorial; C19 on C20 equatorial; C21 on C20 axial; S23 on C22 axial; N4 on C5 equatorial; S9 on C8 equatorial; C21 on C20 axial; C22 on C20 equatorial | 1.77 |

## C[C@@H]1CN[C@@H]2CC[C@H](S(=O)(=O)Nc3ccnnc3)C[C@@]2(C)[C@@H]1S

| conformer | shape | relative energy (kcal/mol) |
| --- | --- | --- |
| 1 | C7-C8-S9-O10 -168°; C8-S9-N12-C13 62°; S9-N12-C13-C14 24°; C20-C22-S23-H47 -69°; C1 on C2 axial; C6 on C5 equatorial; C19 on C20 equatorial; C21 on C20 axial; S23 on C22 equatorial; N4 on C5 equatorial; S9 on C8 axial; C21 on C20 axial; C22 on C20 equatorial | 0.00 |
| 2 | C7-C8-S9-O10 64°; C8-S9-N12-C13 76°; S9-N12-C13-C14 29°; C20-C22-S23-H47 -71° | 0.80 |
| 3 | C7-C8-S9-O10 -50°; C8-S9-N12-C13 57°; S9-N12-C13-C14 35°; C20-C22-S23-H47 156° | 1.02 |
| 4 | C7-C8-S9-O10 -179°; C8-S9-N12-C13 71°; S9-N12-C13-C14 41°; C20-C22-S23-H47 156° | 1.27 |
| 5 | C7-C8-S9-O10 -179°; C8-S9-N12-C13 -107°; S9-N12-C13-C14 -154°; C20-C22-S23-H47 156° | 2.71 |